Geometry and vibrations, computed (isolated molecules, Å, at the energy minimum)

COc1cccc(/C=C\CBr)c1, C10H11BrO:

23
COc1cccc(/C=C\CBr)c1 C10H11BrO
C 1.774 0.418 1.461
H -1.569 1.530 -0.166
H -0.745 -2.219 -1.996
H 3.818 0.405 0.808
H 3.287 -0.510 -1.439
C 2.793 0.190 0.540
H -0.349 0.192 3.131
C -2.352 1.369 0.566
C 1.186 -0.610 -1.058
C -0.612 0.407 2.102
C 2.508 -0.318 -0.716
H -0.859 -0.641 -0.389
C 0.159 -0.378 -0.149
C -0.335 -1.455 -2.658
H 2.003 0.809 2.443
H -2.516 0.995 2.712
Br -3.568 0.053 -0.252
O 0.995 -1.128 -2.298
H -2.964 2.259 0.669
C -1.840 0.894 1.873
C 0.450 0.154 1.115
H -0.981 -0.576 -2.632
H -0.284 -1.840 -3.670

Frequencies (harmonic, cm-1): 33, 51, 97, 119, 122, 216, 232, 263, 291, 339, 410, 457, 465, 476, 558, 567, 630, 672, 712, 741, 779, 816, 894, 904, 922, 949, 989, 996, 1012, 1043, 1081, 1102, 1166, 1178, 1179, 1199, 1220, 1240, 1269, 1302, 1318, 1360, 1437, 1464, 1490, 1493, 1507, 1514, 1531, 1633, 1648, 1686, 3024, 3093, 3111, 3152, 3160, 3174, 3182, 3188, 3197, 3211, 3216
Zero-point energy: 487.4 kJ/mol
Entropy at 298.15 K (vibrations below 60 cm^-1 counted as 60): 454.2 J/(mol K)
Rotational constants (GHz): 1.046, 0.412, 0.304

C[S@@](=O)[C@](O)(C#N)CC1CC1, C7H11NO2S:

22
C[S@@](=O)[C@](O)(C#N)CC1CC1 C7H11NO2S
O -2.911 0.147 -1.700
C -1.616 0.981 1.040
C 0.204 -0.631 0.583
H 0.401 -1.554 0.039
S -1.447 0.370 -1.543
H 0.212 -0.882 1.646
C 1.247 0.416 0.300
O -2.095 -1.251 0.414
H -0.951 -0.975 -3.376
C 2.543 0.369 1.059
C -0.666 -1.041 -2.329
H -2.891 -1.021 -0.104
C 1.553 1.463 1.335
H 0.996 1.421 2.259
H 0.416 -0.976 -2.232
C -1.213 -0.196 0.241
H -1.059 -1.954 -1.886
H 1.322 0.740 -0.731
H 3.448 0.621 0.529
N -1.927 1.902 1.667
H 2.651 -0.408 1.802
H 1.782 2.459 0.990

Frequencies (harmonic, cm-1): 60, 85, 99, 114, 136, 196, 234, 250, 272, 292, 326, 335, 395, 433, 449, 488, 605, 635, 642, 703, 778, 804, 844, 849, 929, 944, 957, 964, 1025, 1061, 1083, 1087, 1123, 1132, 1161, 1187, 1202, 1234, 1280, 1326, 1341, 1430, 1438, 1458, 1470, 1476, 1496, 1521, 2280, 3049, 3050, 3101, 3147, 3148, 3157, 3159, 3163, 3236, 3250, 3558
Zero-point energy: 458.5 kJ/mol
Entropy at 298.15 K (vibrations below 60 cm^-1 counted as 60): 451.1 J/(mol K)
Rotational constants (GHz): 1.434, 0.753, 0.620

CSc1cnc(SC)cn1, C6H8N2S2:

18
CSc1cnc(SC)cn1 C6H8N2S2
H -1.989 4.251 -1.404
H 1.214 -2.880 2.259
H 1.968 -4.257 1.417
H 0.890 1.342 1.793
C 0.488 0.734 0.993
H -2.605 2.583 -1.297
H -0.900 -1.343 -1.785
H -1.157 2.931 -2.262
S -0.693 3.012 0.094
C -0.502 -0.736 -0.982
N 0.806 -0.556 0.996
S 0.664 -3.017 -0.075
C 1.731 -3.198 1.359
H 2.640 -2.617 1.235
C 0.310 -1.300 0.006
C -0.327 1.297 0.007
N -0.822 0.554 -0.984
C -1.715 3.200 -1.371

Frequencies (harmonic, cm-1): 46, 66, 80, 140, 168, 176, 202, 310, 314, 324, 409, 433, 506, 543, 642, 744, 745, 771, 816, 909, 943, 983, 983, 986, 994, 1034, 1135, 1175, 1201, 1321, 1322, 1360, 1361, 1465, 1465, 1477, 1482, 1486, 1540, 1594, 3062, 3063, 3161, 3162, 3165, 3166, 3175, 3178
Zero-point energy: 351.6 kJ/mol
Entropy at 298.15 K (vibrations below 60 cm^-1 counted as 60): 427.9 J/(mol K)
Rotational constants (GHz): 3.462, 0.463, 0.411